## Conformers (calculated, gas phase, atoms numbered as in the SMILES, hydrogens last, ±0.4 kJ/mol)

### N#CN[C@H](C(=O)O)c1cccs1

conformer	shape	energy above the lowest (kJ/mol)
1	C2-N3-C4-C5 169°; N3-C4-C5-O6 -25°; C4-C5-O7-H15 176°; N3-C4-C8-C9 59°	0.00
2	C2-N3-C4-C5 -70°; N3-C4-C5-O6 -31°; C4-C5-O7-H15 177°; N3-C4-C8-C9 86°	1.93
3	C2-N3-C4-C5 79°; N3-C4-C5-O6 -8°; C4-C5-O7-H15 -179°; N3-C4-C8-C9 81°	8.01
4	C2-N3-C4-C5 -59°; N3-C4-C5-O6 144°; C4-C5-O7-H15 -179°; N3-C4-C8-C9 -110°	8.51
5	C2-N3-C4-C5 -168°; N3-C4-C5-O6 -175°; C4-C5-O7-H15 178°; N3-C4-C8-C9 24°	13.02

### CSSCCCO

conformer	shape	energy above the lowest (kJ/mol)
1	C1-S2-S3-C4 -84°; S2-S3-C4-C5 -65°; S3-C4-C5-C6 -64°; C4-C5-C6-O7 -59°; C5-C6-O7-H17 175°	0.00
2	C1-S2-S3-C4 -85°; S2-S3-C4-C5 -56°; S3-C4-C5-C6 -49°; C4-C5-C6-O7 -51°; C5-C6-O7-H17 85°	1.98
3	C1-S2-S3-C4 86°; S2-S3-C4-C5 68°; S3-C4-C5-C6 180°; C4-C5-C6-O7 -60°; C5-C6-O7-H17 -67°	3.08
4	C1-S2-S3-C4 -84°; S2-S3-C4-C5 -69°; S3-C4-C5-C6 173°; C4-C5-C6-O7 -62°; C5-C6-O7-H17 -63°	3.13
5	C1-S2-S3-C4 83°; S2-S3-C4-C5 66°; S3-C4-C5-C6 -179°; C4-C5-C6-O7 63°; C5-C6-O7-H17 178°	3.42

### CC[C@H](C#N)C=O

conformer	shape	energy above the lowest (kJ/mol)
1	C1-C2-C3-C4 56°; C2-C3-C6-O7 -20°	0.00
2	C1-C2-C3-C4 -61°; C2-C3-C6-O7 -13°	0.11
3	C1-C2-C3-C4 -164°; C2-C3-C6-O7 -1°	3.00
4	C1-C2-C3-C4 59°; C2-C3-C6-O7 124°	4.48

### CC(=O)C[C@H](C)CC(C)(C)C

conformer	shape	energy above the lowest (kJ/mol)
1	C1-C2-C4-C5 -168°; C2-C4-C5-C6 -167°; C4-C5-C7-C8 -146°; C5-C7-C8-C9 68°	0.00
2	C1-C2-C4-C5 169°; C2-C4-C5-C6 -72°; C4-C5-C7-C8 -96°; C5-C7-C8-C9 55°	0.14
3	C1-C2-C4-C5 163°; C2-C4-C5-C6 -66°; C4-C5-C7-C8 -140°; C5-C7-C8-C9 67°	1.64
4	C1-C2-C4-C5 -167°; C2-C4-C5-C6 -164°; C4-C5-C7-C8 -170°; C5-C7-C8-C9 41°	3.26
5	C1-C2-C4-C5 168°; C2-C4-C5-C6 -70°; C4-C5-C7-C8 -175°; C5-C7-C8-C9 43°	3.82

### CC#CC(=O)CCC(N)=O

conformer	shape	energy above the lowest (kJ/mol)
1	C3-C4-C6-C7 -178°; C4-C6-C7-C8 79°; C6-C7-C8-N9 -91°; C7-C8-N9-H18 17°; hydrogen bond N9-H···O5 2.16 Å	0.00
2	C3-C4-C6-C7 -178°; C4-C6-C7-C8 69°; C6-C7-C8-N9 -138°; C7-C8-N9-H18 171°	1.38
3	C3-C4-C6-C7 -179°; C4-C6-C7-C8 68°; C6-C7-C8-N9 -139°; C7-C8-N9-H18 26°	1.39
4	C3-C4-C6-C7 180°; C4-C6-C7-C8 -180°; C6-C7-C8-N9 -180°; C7-C8-N9-H18 -180°	6.00
5	C3-C4-C6-C7 179°; C4-C6-C7-C8 177°; C6-C7-C8-N9 175°; C7-C8-N9-H18 3°	6.02

### N#CCc1cccc(/C=C\S)c1

conformer	shape	energy above the lowest (kJ/mol)
1	C2-C3-C4-C5 -135°; C7-C8-C9-C10 141°; C9-C10-S11-H20 -8°	0.00
2	C2-C3-C4-C5 -78°; C7-C8-C9-C10 -156°; C9-C10-S11-H20 171°	0.69
3	C2-C3-C4-C5 -100°; C7-C8-C9-C10 -154°; C9-C10-S11-H20 170°	0.88
4	C2-C3-C4-C5 72°; C7-C8-C9-C10 -136°; C9-C10-S11-H20 9°	2.18
5	C2-C3-C4-C5 88°; C7-C8-C9-C10 87°; C9-C10-S11-H20 -1°	6.91